Bond lengths and angles of C#C[C@@]1(OCC)C[C@]1(N(C)C)P(C)C (computed, isolated molecules, atoms numbered as in the SMILES, hydrogens last)

bond     length (Å)
C1#C2    1.206
C2-C3    1.446
C3-O4    1.395
O4-C5    1.424
C5-C6    1.508
C3-C7    1.507
C7-C8    1.510
C8-N9    1.443
N9-C10   1.453
N9-C11   1.452
C8-P12   1.860
P12-C13  1.835
P12-C14  1.838
C8-C3    1.523

angle      value (degrees)
C1-C2-C3   176.1
C2-C3-O4   114.2
C2-C3-C7   119.7
C2-C3-C8   119.3
O4-C3-C7   116.9
O4-C3-C8   116.5
C7-C3-C8   59.8
C3-O4-C5   112.7
O4-C5-C6   107.6
C3-C7-C8   60.6
C7-C8-N9   112.1
C7-C8-P12  121.1
C7-C8-C3   59.6
N9-C8-P12  115.6